Isomers, computed (isolated molecules, 298.15 K, machine-learned potential, ±0.011 eV):

**C10H12F2N4O3**

isomer: ΔH relative to the lowest isomer listed (eV)
C/C=C(\NC)O/N=C\c1nc(C(=O)NC(F)F)co1: 0.181
C/C=C(/NC)O/N=C/c1nc(C(=O)NC(F)F)co1: 0.000
C/C=C(\NC)O/N=C/c1nc(C(=O)NC(F)F)co1: 0.089
C/C=C(/NC)O/N=C\c1nc(C(=O)NC(F)F)co1: 0.073

**C9H14O3**

C=CO[C@@H](/C=C\CCO)C(C)=O: 0.018
C=CO[C@@H](/C=C/CCO)C(C)=O: 0.000